## Reaction enthalpies from bond strengths, calculated (gas phase, 298.15 K, bond dissociation enthalpies in kcal/mol, from a machine-learned potential, ±0.5 kcal/mol)

CC(=O)C=CCC=O + F -> CC(=O)C=CC(F)C=O + [H][H]; broken C-H in CC(=O)C=CCC=O 80.2, F-H in F 136.3; formed C-F in CC(=O)C=CC(F)C=O 90.1, H-H in [H][H] 104.1; ΔH 216.5 - 194.2 = 22.3 kcal/mol